Bond dissociation enthalpy by substituent (calculated, gas phase, 298.15 K, ±0.5 kcal/mol)

substituent,molecule,product,bond dissociation enthalpy (kcal/mol)
phenyl,NC(=O)c1cc(-c2ccccc2)no1,NC(=O)c1[c]c(-c2ccccc2)no1 + [H],122.0
ethyl,CCc1cc(C(N)=O)on1,CCc1[c]c(C(N)=O)on1 + [H],122.2
hydroxymethyl,NC(=O)c1cc(CO)no1,NC(=O)c1[c]c(CO)no1 + [H],123.0
methoxycarbonyl,COC(=O)c1cc(C(N)=O)on1,COC(=O)c1[c]c(C(N)=O)on1 + [H],124.2
formyl,NC(=O)c1cc(C=O)no1,NC(=O)c1[c]c(C=O)no1 + [H],124.3

substituent,molecule,product,bond dissociation enthalpy (kcal/mol)
cyano,N#CCCCC(N)=O,[CH2]C#N + [CH2]CC(N)=O,85.1
tert-butyl,CC(C)(C)CCCC(N)=O,[CH2]C(C)(C)C + [CH2]CC(N)=O,89.3
ethyl,CCCCCC(N)=O,[CH2]CC + [CH2]CC(N)=O,89.3
carboxymethyl,NC(=O)CCCCC(=O)O,[CH2]CC(N)=O + [CH2]CC(=O)O,90.3
hydroxymethyl,NC(=O)CCCCO,[CH2]CC(N)=O + [CH2]CO,92.7

substituent,molecule,product,bond dissociation enthalpy (kcal/mol)
fluoro,FCOc1cccc(-c2ccccc2)c1,[O]CF + [c]1cccc(-c2ccccc2)c1,98.6
hydroxy,OCOc1cccc(-c2ccccc2)c1,[O]CO + [c]1cccc(-c2ccccc2)c1,100.0
tert-butyl,CC(C)(C)COc1cccc(-c2ccccc2)c1,CC(C)(C)C[O] + [c]1cccc(-c2ccccc2)c1,101.6
carboxy,O=C(O)COc1cccc(-c2ccccc2)c1,[O]CC(=O)O + [c]1cccc(-c2ccccc2)c1,101.8
vinyl,C=CCOc1cccc(-c2ccccc2)c1,C=CC[O] + [c]1cccc(-c2ccccc2)c1,101.9